Reaction enthalpies from bond strengths, calculated (gas phase, 298.15 K, bond dissociation enthalpies in kJ/mol, ±2 kJ/mol)

C#CCCCC(F)(F)F + ClCl -> Cl + C#CC(Cl)CCC(F)(F)F; broken H-C in C#CCCCC(F)(F)F 373.3, Cl-Cl in ClCl 242.0; formed H-Cl in Cl 431.1, C-Cl in C#CC(Cl)CCC(F)(F)F 295.2; ΔH 615.3 - 726.3 = -111.0 kJ/mol

CC(C)CCC(C)CO + [H][H] -> C + CC(C)CCCCO; broken C-C in CC(C)CCC(C)CO 370.1, H-H in [H][H] 435.4; formed C-H in C 438.0, C-H in CC(C)CCCCO 415.8; ΔH 805.5 - 853.8 = -48.3 kJ/mol

FC(Cl)Br + N -> NC(F)Br + Cl; broken C-Cl in FC(Cl)Br 338.3, N-H in N 448.6; formed C-N in NC(F)Br 396.0, Cl-H in Cl 431.1; ΔH 786.9 - 827.1 = -40.2 kJ/mol